Conformers (calculated, isolated molecules, atoms numbered as in the SMILES, hydrogens last, ±0.1 kcal/mol)

C1CCC(CC[C@H]2CCC[C@@H]3CCCC[C@@H]32)CC1:

| conformer | shape | relative energy (kcal/mol) |
| --- | --- | --- |
| 1 | C3-C4-C5-C6 -174°; C4-C5-C6-C7 173°; C5-C6-C7-C8 58° | 0.00 |
| 2 | C3-C4-C5-C6 -166°; C4-C5-C6-C7 171°; C5-C6-C7-C8 57° | 0.04 |
| 3 | C3-C4-C5-C6 -147°; C4-C5-C6-C7 -62°; C5-C6-C7-C8 171° | 1.43 |
| 4 | C3-C4-C5-C6 -172°; C4-C5-C6-C7 -179°; C5-C6-C7-C8 -179° | 1.94 |
| 5 | C3-C4-C5-C6 -175°; C4-C5-C6-C7 -97°; C5-C6-C7-C8 153° | 2.13 |

C#CO[C@]1([N+](=O)[O-])O[C@H](C(N)=O)C[C@]1(N)CNc1ccncn1:

| conformer | shape | relative energy (kcal/mol) |
| --- | --- | --- |
| 1 | C2-O3-C4-N5 161°; O3-C4-N5-O6 56°; O8-C9-C10-N11 -11°; C9-C10-N11-H26 -178°; C13-C14-N15-H30 -176° | 0.00 |
| 2 | C2-O3-C4-N5 73°; O3-C4-N5-O6 64°; O8-C9-C10-N11 -7°; C9-C10-N11-H26 -180°; C13-C14-N15-H30 -165° | 0.67 |
| 3 | C2-O3-C4-N5 70°; O3-C4-N5-O6 38°; O8-C9-C10-N11 -12°; C9-C10-N11-H26 -178°; C13-C14-N15-H30 -66° | 1.38 |
| 4 | C2-O3-C4-N5 66°; O3-C4-N5-O6 -157°; O8-C9-C10-N11 141°; C9-C10-N11-H26 -180°; C13-C14-N15-H30 -73° | 4.12 |
| 5 | C2-O3-C4-N5 156°; O3-C4-N5-O6 -131°; O8-C9-C10-N11 -7°; C9-C10-N11-H26 -8°; C13-C14-N15-H30 179° | 4.35 |

C#CO[C@]1([N+](=O)[O-])O[C@H](C(N)=O)C[C@@]1(N)CNc1ccncn1:

| conformer | shape | relative energy (kcal/mol) |
| --- | --- | --- |
| 1 | C2-O3-C4-N5 68°; O3-C4-N5-O6 -147°; O8-C9-C10-N11 -4°; C9-C10-N11-H26 -1°; C13-C14-N15-H30 -179°; hydrogen bond N17-H···O6 2.20 Å | 0.00 |
| 2 | C2-O3-C4-N5 -83°; O3-C4-N5-O6 -142°; O8-C9-C10-N11 18°; C9-C10-N11-H26 -174°; C13-C14-N15-H30 172° | 2.22 |
| 3 | C2-O3-C4-N5 70°; O3-C4-N5-O6 25°; O8-C9-C10-N11 18°; C9-C10-N11-H26 -17°; C13-C14-N15-H30 -175° | 2.94 |
| 4 | C2-O3-C4-N5 94°; O3-C4-N5-O6 -26°; O8-C9-C10-N11 19°; C9-C10-N11-H26 -20°; C13-C14-N15-H30 176° | 3.94 |
| 5 | C2-O3-C4-N5 69°; O3-C4-N5-O6 -159°; O8-C9-C10-N11 7°; C9-C10-N11-H26 171°; C13-C14-N15-H30 -69° | 4.58 |

C#CO[C@]1([N+](=O)[O-])O[C@@H](C(N)=O)C[C@]1(N)CNc1ccncn1:

| conformer | shape | relative energy (kcal/mol) |
| --- | --- | --- |
| 1 | C2-O3-C4-N5 66°; O3-C4-N5-O6 -137°; O8-C9-C10-N11 9°; C9-C10-N11-H26 -174°; C13-C14-N15-H30 180°; hydrogen bond N11-H···O6 2.20 Å | 0.00 |
| 2 | C2-O3-C4-N5 -56°; O3-C4-N5-O6 -109°; O8-C9-C10-N11 -17°; C9-C10-N11-H26 20°; C13-C14-N15-H30 -169°; hydrogen bond N11-H···O6 2.29 Å | 0.33 |
| 3 | C2-O3-C4-N5 65°; O3-C4-N5-O6 -141°; O8-C9-C10-N11 2°; C9-C10-N11-H26 -3°; C13-C14-N15-H30 -73°; hydrogen bond N11-H···O6 2.24 Å | 0.93 |
| 4 | C2-O3-C4-N5 66°; O3-C4-N5-O6 -137°; O8-C9-C10-N11 6°; C9-C10-N11-H26 -8°; C13-C14-N15-H30 57°; hydrogen bond N11-H···O6 2.21 Å | 0.99 |
| 5 | C2-O3-C4-N5 66°; O3-C4-N5-O6 26°; O8-C9-C10-N11 24°; C9-C10-N11-H26 173°; C13-C14-N15-H30 -42°; hydrogen bond N11-H···O7 2.16 Å | 1.73 |

FC(F)[SiH2]CC1CC1:

| conformer | shape | relative energy (kcal/mol) |
| --- | --- | --- |
| 1 | F1-C2-Si4-C5 57°; C2-Si4-C5-C6 60°; Si4-C5-C6-C7 -84° | 0.00 |
| 2 | F1-C2-Si4-C5 -54°; C2-Si4-C5-C6 -65°; Si4-C5-C6-C7 -83° | 0.40 |
| 3 | F1-C2-Si4-C5 -57°; C2-Si4-C5-C6 178°; Si4-C5-C6-C7 153° | 0.44 |
| 4 | F1-C2-Si4-C5 174°; C2-Si4-C5-C6 62°; Si4-C5-C6-C7 -89° | 1.18 |
| 5 | F1-C2-Si4-C5 58°; C2-Si4-C5-C6 -180°; Si4-C5-C6-C7 37° | 1.87 |

C=CCCC(C(=O)O)C(=O)O:

| conformer | shape | relative energy (kcal/mol) |
| --- | --- | --- |
| 1 | C1-C2-C3-C4 -117°; C2-C3-C4-C5 62°; C3-C4-C5-C6 67°; C4-C5-C6-O7 16°; C5-C6-O8-H20 -177° | 0.00 |
| 2 | C1-C2-C3-C4 -117°; C2-C3-C4-C5 -178°; C3-C4-C5-C6 63°; C4-C5-C6-O7 -111°; C5-C6-O8-H20 -179°; hydrogen bond O11-H···O7 1.74 Å | 0.40 |
| 3 | C1-C2-C3-C4 -1°; C2-C3-C4-C5 -179°; C3-C4-C5-C6 -65°; C4-C5-C6-O7 -62°; C5-C6-O8-H20 2°; hydrogen bond O8-H···O10 1.74 Å | 0.66 |
| 4 | C1-C2-C3-C4 117°; C2-C3-C4-C5 178°; C3-C4-C5-C6 -172°; C4-C5-C6-O7 -106°; C5-C6-O8-H20 -178° | 0.78 |
| 5 | C1-C2-C3-C4 -111°; C2-C3-C4-C5 66°; C3-C4-C5-C6 61°; C4-C5-C6-O7 -133°; C5-C6-O8-H20 177° | 0.88 |